**Conformers (computed, isolated molecules, atoms numbered as in the SMILES, hydrogens last, ±0.1 kcal/mol)**

**O=C(O)/C=C/C=C\C(F)(F)F**

| conformer | shape | energy above the lowest (kcal/mol) |
| --- | --- | --- |
| 1 | O1-C2-O3-H12 0°; O1-C2-C4-C5 1°; C4-C5-C6-C7 180°; C6-C7-C8-F9 120° | 0.00 |
| 2 | O1-C2-O3-H12 0°; O1-C2-C4-C5 180°; C4-C5-C6-C7 -180°; C6-C7-C8-F9 121° | 0.12 |
| 3 | O1-C2-O3-H12 0°; O1-C2-C4-C5 1°; C4-C5-C6-C7 44°; C6-C7-C8-F9 39° | 3.22 |
| 4 | O1-C2-O3-H12 -179°; O1-C2-C4-C5 0°; C4-C5-C6-C7 179°; C6-C7-C8-F9 0° | 5.79 |
| 5 | O1-C2-O3-H12 -174°; O1-C2-C4-C5 -162°; C4-C5-C6-C7 179°; C6-C7-C8-F9 -18° | 6.13 |

**O=C(O)CC(=O)CC(=O)C(=O)O**

| conformer | shape | energy above the lowest (kcal/mol) |
| --- | --- | --- |
| 1 | O1-C2-O3-H13 0°; O1-C2-C4-C5 -7°; C2-C4-C5-O6 -126°; C4-C5-C7-C8 134°; C5-C7-C8-O9 123°; hydrogen bond O12-H···O9 2.06 Å | 0.00 |
| 2 | O1-C2-O3-H13 1°; O1-C2-C4-C5 39°; C2-C4-C5-O6 142°; C4-C5-C7-C8 -40°; C5-C7-C8-O9 -31°; hydrogen bond O12-H···O9 2.04 Å | 0.28 |
| 3 | O1-C2-O3-H13 175°; O1-C2-C4-C5 -160°; C2-C4-C5-O6 -21°; C4-C5-C7-C8 144°; C5-C7-C8-O9 122°; hydrogen bond O3-H···O6 1.78 Å; hydrogen bond O12-H···O9 2.08 Å | 1.66 |
| 4 | O1-C2-O3-H13 -2°; O1-C2-C4-C5 106°; C2-C4-C5-O6 -136°; C4-C5-C7-C8 51°; C5-C7-C8-O9 30°; hydrogen bond O12-H···O9 2.04 Å | 1.96 |

**CN(CP(C)C)C(=O)C[N+](=O)[O-]**

| conformer | shape | energy above the lowest (kcal/mol) |
| --- | --- | --- |
| 1 | C1-N2-C3-P4 69°; N2-C3-P4-C5 73°; C1-N2-C7-O8 -176°; N2-C7-C9-N10 -63°; C7-C9-N10-O11 150° | 0.00 |
| 2 | C1-N2-C3-P4 72°; N2-C3-P4-C5 70°; C1-N2-C7-O8 -176°; N2-C7-C9-N10 -95°; C7-C9-N10-O11 35° | 0.76 |
| 3 | C1-N2-C3-P4 89°; N2-C3-P4-C5 51°; C1-N2-C7-O8 178°; N2-C7-C9-N10 -92°; C7-C9-N10-O11 40° | 1.09 |
| 4 | C1-N2-C3-P4 80°; N2-C3-P4-C5 78°; C1-N2-C7-O8 178°; N2-C7-C9-N10 176°; C7-C9-N10-O11 92° | 1.19 |

**O=C(Oc1ccccc1)[C@@H](Cl)n1nnc(O)n1**

| conformer | shape | energy above the lowest (kcal/mol) |
| --- | --- | --- |
| 1 | O1-C2-O3-C4 -7°; C2-O3-C4-C5 -69°; O1-C2-C10-Cl11 -1°; C2-C10-N12-N13 135°; N14-C15-O16-H24 0° | 0.00 |
| 2 | O1-C2-O3-C4 -9°; C2-O3-C4-C5 113°; O1-C2-C10-Cl11 -7°; C2-C10-N12-N13 -33°; N14-C15-O16-H24 -1° | 0.60 |
| 3 | O1-C2-O3-C4 6°; C2-O3-C4-C5 76°; O1-C2-C10-Cl11 165°; C2-C10-N12-N13 137°; N14-C15-O16-H24 0° | 0.82 |
| 4 | O1-C2-O3-C4 -4°; C2-O3-C4-C5 122°; O1-C2-C10-Cl11 1°; C2-C10-N12-N13 133°; N14-C15-O16-H24 180° | 0.92 |
| 5 | O1-C2-O3-C4 3°; C2-O3-C4-C5 65°; O1-C2-C10-Cl11 -129°; C2-C10-N12-N13 113°; N14-C15-O16-H24 0° | 1.05 |

**C=C/C=C(/C(=O)P(C)C)c1ccc([N+](=O)[O-])cc1**

| conformer | shape | energy above the lowest (kcal/mol) |
| --- | --- | --- |
| 1 | C1-C2-C3-C4 -178°; C3-C4-C5-O6 156°; C4-C5-P7-C8 -67°; C3-C4-C10-C11 58°; C12-C13-N14-O15 -180° | 0.00 |
| 2 | C1-C2-C3-C4 177°; C3-C4-C5-O6 166°; C4-C5-P7-C8 -72°; C3-C4-C10-C11 -52°; C12-C13-N14-O15 -179° | 0.20 |
| 3 | C1-C2-C3-C4 -178°; C3-C4-C5-O6 19°; C4-C5-P7-C8 59°; C3-C4-C10-C11 54°; C12-C13-N14-O15 -2° | 0.53 |
| 4 | C1-C2-C3-C4 180°; C3-C4-C5-O6 180°; C4-C5-P7-C8 128°; C3-C4-C10-C11 87°; C12-C13-N14-O15 -179° | 2.38 |

**C=C/C=C(\C(=O)P(C)C)c1ccc([N+](=O)[O-])cc1**

| conformer | shape | energy above the lowest (kcal/mol) |
| --- | --- | --- |
| 1 | C1-C2-C3-C4 180°; C3-C4-C5-O6 44°; C4-C5-P7-C8 152°; C3-C4-C10-C11 37°; C12-C13-N14-O15 -1° | 0.00 |
| 2 | C1-C2-C3-C4 -179°; C3-C4-C5-O6 106°; C4-C5-P7-C8 -152°; C3-C4-C10-C11 -147°; C12-C13-N14-O15 180° | 0.60 |
| 3 | C1-C2-C3-C4 176°; C3-C4-C5-O6 138°; C4-C5-P7-C8 -45°; C3-C4-C10-C11 -35°; C12-C13-N14-O15 1° | 1.64 |
| 4 | C1-C2-C3-C4 176°; C3-C4-C5-O6 81°; C4-C5-P7-C8 139°; C3-C4-C10-C11 -26°; C12-C13-N14-O15 -2° | 2.35 |